# Calculated bond dissociation enthalpies of CCNC(=O)NCOC (isolated molecules, 298.15 K, ±2 kJ/mol)

{"bond": "N-H", "radicals_formed": "CCNC(=O)[N]COC + hydrogen atom ([H])", "bond_dissociation_enthalpy_kj_per_mol": 436}
{"bond": "N-H", "radicals_formed": "CC[N]C(=O)NCOC + hydrogen atom ([H])", "bond_dissociation_enthalpy_kj_per_mol": 433}
{"bond": "C-H", "radicals_formed": "[CH2]CNC(=O)NCOC + hydrogen atom ([H])", "bond_dissociation_enthalpy_kj_per_mol": 428}
{"bond": "C-H", "radicals_formed": "[CH2]OCNC(=O)NCC + hydrogen atom ([H])", "bond_dissociation_enthalpy_kj_per_mol": 411}
{"bond": "C-H", "radicals_formed": "CCNC(=O)N[CH]OC + hydrogen atom ([H])", "bond_dissociation_enthalpy_kj_per_mol": 405}
{"bond": "C-N", "radicals_formed": "CCN[C]=O + COC[NH]", "bond_dissociation_enthalpy_kj_per_mol": 400}
{"bond": "C-N", "radicals_formed": "CC[NH] + COCN[C]=O", "bond_dissociation_enthalpy_kj_per_mol": 397}
{"bond": "C-H", "radicals_formed": "C[CH]NC(=O)NCOC + hydrogen atom ([H])", "bond_dissociation_enthalpy_kj_per_mol": 392}
{"bond": "C-N", "radicals_formed": "ethyl radical ([CH2]C) + COCNC([NH])=O", "bond_dissociation_enthalpy_kj_per_mol": 385}
{"bond": "C-N", "radicals_formed": "CCNC([NH])=O + [CH2]OC", "bond_dissociation_enthalpy_kj_per_mol": 384}
{"bond": "C-O", "radicals_formed": "CCNC(=O)NC[O] + methyl radical ([CH3])", "bond_dissociation_enthalpy_kj_per_mol": 355}
{"bond": "C-C", "radicals_formed": "methyl radical ([CH3]) + [CH2]NC(=O)NCOC", "bond_dissociation_enthalpy_kj_per_mol": 352}
{"bond": "C-O", "radicals_formed": "[CH2]NC(=O)NCC + methoxy radical (C[O])", "bond_dissociation_enthalpy_kj_per_mol": 351}